**Computed enthalpies of homolysis (isolated molecules, 298.15 K, from a machine-learned potential, ±0.5 kcal/mol)**

CC(=O)COC(=O)O

bond: radicals formed; enthalpy of homolysis (kcal/mol)
C-O: CC(=O)CO[C]=O + hydroxyl radical, [OH]; 112.8
O-H: CC(=O)COC([O])=O + hydrogen atom, [H]; 111.1
C-O: CC(=O)C[O] + O=[C]O; 100.4
C-H: [CH2]C(=O)COC(=O)O + hydrogen atom, [H]; 96.4
C-H: CC(=O)[CH]OC(=O)O + hydrogen atom, [H]; 92.3
C-C: methyl radical, [CH3] + O=[C]COC(=O)O; 85.7
C-O: [CH2]C(C)=O + [O]C(=O)O; 82.1
C-C: acetyl radical, C[C]=O + [CH2]OC(=O)O; 81.8

CC(=O)OCOC(=O)O

C-O: CC(=O)OCO[C]=O + hydroxyl radical, [OH]; 111.8
O-H: CC(=O)OCOC([O])=O + hydrogen atom, [H]; 110.7
C-H: CC(=O)O[CH]OC(=O)O + hydrogen atom, [H]; 101.4
C-H: [CH2]C(=O)OCOC(=O)O + hydrogen atom, [H]; 99.5
C-O: CC(=O)OC[O] + O=[C]O; 98.0
C-O: acetyl radical, C[C]=O + [O]COC(=O)O; 96.2
C-C: methyl radical, [CH3] + O=[C]OCOC(=O)O; 94.8
C-O: [CH2]OC(C)=O + [O]C(=O)O; 90.4
C-O: CC([O])=O + [CH2]OC(=O)O; 90.1

CC(C)COC(=O)O

C-O: CC(C)CO[C]=O + hydroxyl radical, [OH]; 111.6
O-H: CC(C)COC([O])=O + hydrogen atom, [H]; 109.9
C-H: [CH2]C(C)COC(=O)O + hydrogen atom, [H]; 101.9
C-O: CC(C)C[O] + O=[C]O; 101.9
C-H: CC(C)[CH]OC(=O)O + hydrogen atom, [H]; 99.0
C-H: C[C](C)COC(=O)O + hydrogen atom, [H]; 97.6
C-O: [CH2]C(C)C + [O]C(=O)O; 91.0
C-C: isopropyl radical, C[CH]C + [CH2]OC(=O)O; 89.3
C-C: methyl radical, [CH3] + C[CH]COC(=O)O; 89.2

CCOC(=O)O

C-O: CCO[C]=O + hydroxyl radical, [OH]; 111.7
O-H: CCOC([O])=O + hydrogen atom, [H]; 110.0
C-H: [CH2]COC(=O)O + hydrogen atom, [H]; 103.1
C-O: CC[O] + O=[C]O; 102.1
C-H: C[CH]OC(=O)O + hydrogen atom, [H]; 98.4
C-C: methyl radical, [CH3] + [CH2]OC(=O)O; 91.2
C-O: ethyl radical, [CH2]C + [O]C(=O)O; 90.4